Bond strengths (computed, gas phase, 298.15 K, ±2 kJ/mol)

**CN(C)CC(=S)OCBr**

bond: radicals formed; bond dissociation enthalpy (kJ/mol)
C-H: CN(C)CC(=S)O[CH]Br + hydrogen atom ([H]); 413
C-H: [CH2]N(C)CC(=S)OCBr + hydrogen atom ([H]); 386
C-O: CN(C)C[C]=S + [O]CBr; 373
C-C: [CH2]N(C)C + S=[C]OCBr; 338
C-N: methyl radical ([CH3]) + C[N]CC(=S)OCBr; 330
C-H: CN(C)[CH]C(=S)OCBr + hydrogen atom ([H]); 306
C-Br: [CH2]OC(=S)CN(C)C + bromine atom ([Br]); 280
C-N: C[N]C + [CH2]C(=S)OCBr; 275
C-O: CN(C)CC([O])=S + [CH2]Br; 255

**CN(C)COC(=S)CCCO**

O-H: CN(C)COC(=S)CCC[O] + hydrogen atom ([H]); 444
C-H: CN(C)COC(=S)C[CH]CO + hydrogen atom ([H]); 417
C-O: CN(C)C[O] + OCCC[C]=S; 405
C-H: CN(C)[CH]OC(=S)CCCO + hydrogen atom ([H]); 400
C-O: [CH2]CCC(=S)OCN(C)C + hydroxyl radical ([OH]); 399
C-H: [CH2]N(C)COC(=S)CCCO + hydrogen atom ([H]); 398
C-H: CN(C)COC(=S)CC[CH]O + hydrogen atom ([H]); 395
C-H: CN(C)COC(=S)[CH]CCO + hydrogen atom ([H]); 375
C-C: CN(C)CO[C]=S + [CH2]CCO; 372
C-C: [CH2]CC(=S)OCN(C)C + [CH2]O; 370
C-N: C[N]C + [CH2]OC(=S)CCCO; 350
C-N: methyl radical ([CH3]) + C[N]COC(=S)CCCO; 347
C-C: [CH2]C(=S)OCN(C)C + [CH2]CO; 338
C-O: [CH2]N(C)C + [O]C(=S)CCCO; 256

**COC(=O)CC(=S)OC**

C-H: [CH2]OC(=O)CC(=S)OC + hydrogen atom ([H]); 417
C-H: [CH2]OC(=S)CC(=O)OC + hydrogen atom ([H]); 417
C-O: methoxy radical (C[O]) + COC(=S)C[C]=O; 417
C-O: COC(=O)C[C]=S + methoxy radical (C[O]); 405
C-H: COC(=O)[CH]C(=S)OC + hydrogen atom ([H]); 377
C-O: methyl radical ([CH3]) + COC(=S)CC([O])=O; 371
C-C: [CH2]C(=O)OC + CO[C]=S; 351
C-C: CO[C]=O + [CH2]C(=S)OC; 339
C-O: COC(=O)CC([O])=S + methyl radical ([CH3]); 269

**COC(=O)CC(=S)OCc1ccc(Cl)cc1**

C-H: COC(=O)CC(=S)OCc1c[c]c(Cl)cc1 + hydrogen atom ([H]); 479
C-H: COC(=O)CC(=S)OCc1[c]cc(Cl)cc1 + hydrogen atom ([H]); 473
C-C: [CH2]OC(=S)CC(=O)OC + Clc1cc[c]cc1; 432
C-O: methoxy radical (C[O]) + O=[C]CC(=S)OCc1ccc(Cl)cc1; 418
C-H: [CH2]OC(=O)CC(=S)OCc1ccc(Cl)cc1 + hydrogen atom ([H]); 418
C-Cl: COC(=O)CC(=S)OCc1cc[c]cc1 + chlorine atom ([Cl]); 406
C-O: COC(=O)C[C]=S + [O]Cc1ccc(Cl)cc1; 406
C-H: COC(=O)[CH]C(=S)OCc1ccc(Cl)cc1 + hydrogen atom ([H]); 376
C-O: methyl radical ([CH3]) + [O]C(=O)CC(=S)OCc1ccc(Cl)cc1; 372
C-H: COC(=O)CC(=S)O[CH]c1ccc(Cl)cc1 + hydrogen atom ([H]); 363
C-C: [CH2]C(=O)OC + S=[C]OCc1ccc(Cl)cc1; 352
C-C: CO[C]=O + [CH2]C(=S)OCc1ccc(Cl)cc1; 341
C-O: COC(=O)CC([O])=S + [CH2]c1ccc(Cl)cc1; 223

**COC(=O)COC(C)=S**

C-O: methoxy radical (C[O]) + CC(=S)OC[C]=O; 420
C-H: [CH2]OC(=O)COC(C)=S + hydrogen atom ([H]); 418
C-O: COC(=O)C[O] + C[C]=S; 405
C-H: COC(=O)[CH]OC(C)=S + hydrogen atom ([H]); 390
C-C: COC(=O)CO[C]=S + methyl radical ([CH3]); 385
C-H: [CH2]C(=S)OCC(=O)OC + hydrogen atom ([H]); 383
C-C: CO[C]=O + [CH2]OC(C)=S; 378
C-O: methyl radical ([CH3]) + CC(=S)OCC([O])=O; 376
C-O: [CH2]C(=O)OC + CC([O])=S; 242

**COC(=S)CB(O)O**

B-O: COC(=S)C[B]O + hydroxyl radical ([OH]); 636
O-H: COC(=S)CB([O])O + hydrogen atom ([H]); 484
C-H: [CH2]OC(=S)CB(O)O + hydrogen atom ([H]); 418
C-B: [CH2]C(=S)OC + O[B]O; 407
C-O: methoxy radical (C[O]) + OB(O)C[C]=S; 404
C-C: CO[C]=S + [CH2]B(O)O; 376
C-H: COC(=S)[CH]B(O)O + hydrogen atom ([H]); 368
C-O: methyl radical ([CH3]) + [O]C(=S)CB(O)O; 261

**COC(=S)CC(=O)O**

O-H: COC(=S)CC([O])=O + hydrogen atom ([H]); 462
C-O: COC(=S)C[C]=O + hydroxyl radical ([OH]); 454
C-H: [CH2]OC(=S)CC(=O)O + hydrogen atom ([H]); 417
C-O: methoxy radical (C[O]) + O=C(O)C[C]=S; 406
C-H: COC(=S)[CH]C(=O)O + hydrogen atom ([H]); 376
C-C: CO[C]=S + [CH2]C(=O)O; 350
C-C: [CH2]C(=S)OC + O=[C]O; 334
C-O: methyl radical ([CH3]) + [O]C(=S)CC(=O)O; 270

**COC(=S)CC(C)C**

C-H: [CH2]C(C)CC(=S)OC + hydrogen atom ([H]); 426
C-H: [CH2]OC(=S)CC(C)C + hydrogen atom ([H]); 416
C-H: COC(=S)C[C](C)C + hydrogen atom ([H]); 404
C-O: methoxy radical (C[O]) + CC(C)C[C]=S; 400
C-C: CO[C]=S + [CH2]C(C)C; 378
C-C: C[CH]CC(=S)OC + methyl radical ([CH3]); 371
C-H: COC(=S)[CH]C(C)C + hydrogen atom ([H]); 369
C-C: [CH2]C(=S)OC + isopropyl radical (C[CH]C); 326
C-O: methyl radical ([CH3]) + CC(C)CC([O])=S; 263